Relaxed molecules, calculated positions (Å). Atoms in the order of the SMILES, hydrogens last

O=C(O)Cc1cccc(C(=O)O)c1:

Angles: O1–C2–O3 122°, O1–C2–C4 125°, O3–C2–C4 112°, C2–C4–C5 110°, C4–C5–C6 120°, C4–C5–C13 120°, C6–C5–C13 120°, C5–C6–C7 120°, C6–C7–C8 120°, C7–C8–C9 119°, C8–C9–C10 122°, C8–C9–C13 120°, C10–C9–C13 118°, C9–C10–O11 124°, C9–C10–O12 113°, O11–C10–O12 123°, C5–C13–C9 120°

atom x y z
O1 1.36 -2.99 -1.88
C2 0.56 -2.11 -2.09
O3 -0.73 -2.36 -2.37
C4 0.85 -0.64 -2.02
C5 0.63 -0.14 -0.60
C6 1.49 -0.54 0.42
C7 1.29 -0.10 1.72
C8 0.22 0.74 2.02
C9 -0.65 1.13 1.00
C10 -1.81 2.02 1.26
O11 -2.59 2.38 0.42
O12 -1.92 2.38 2.55
C13 -0.44 0.69 -0.31
H14 -0.84 -3.32 -2.35
H15 1.89 -0.50 -2.30
H16 0.21 -0.10 -2.71
H17 2.32 -1.19 0.19
H18 1.96 -0.41 2.51
H19 0.05 1.09 3.03
H20 -2.70 2.95 2.60
H21 -1.14 1.00 -1.07

NC(=O)/C=C(/O)CC(F)(F)F:

Angles: N1–C2–O3 121°, N1–C2–C4 113°, O3–C2–C4 126°, C2–C4–C5 125°, C4–C5–O6 118°, C4–C5–C7 125°, O6–C5–C7 117°, C5–C7–C8 113°, C7–C8–F9 111°, C7–C8–F10 111°, C7–C8–F11 112°, F9–C8–F10 107°, F9–C8–F11 107°, F10–C8–F11 108°

atom x y z
N1 2.34 2.16 -0.34
C2 1.56 1.14 0.12
O3 2.03 0.26 0.82
C4 0.15 1.25 -0.30
C5 -0.81 0.35 -0.03
O6 -2.07 0.62 -0.46
C7 -0.62 -0.91 0.76
C8 -0.97 -2.16 -0.02
F9 -2.29 -2.18 -0.35
F10 -0.73 -3.25 0.69
F11 -0.29 -2.25 -1.16
H12 3.32 2.10 -0.17
H13 2.00 2.81 -1.03
H14 -0.15 2.12 -0.86
H15 -2.63 -0.16 -0.35
H16 0.42 -0.99 1.06
H17 -1.25 -0.90 1.64

CP(C)CC(=C=O)CN:

Angles: C1–P2–C3 100°, C1–P2–C4 98°, C3–P2–C4 99°, P2–C4–C5 113°, C4–C5–C6 120°, C4–C5–C8 121°, C6–C5–C8 119°, C5–C6–O7 179°, C5–C8–N9 117°

atom x y z
C1 -0.95 -2.10 1.66
P2 -0.75 -1.07 0.16
C3 -2.00 0.23 0.51
C4 0.77 -0.14 0.67
C5 1.15 0.97 -0.29
C6 1.00 2.22 0.07
O7 0.89 3.34 0.38
C8 1.70 0.66 -1.67
N9 0.75 0.22 -2.68
H10 -0.92 -1.49 2.57
H11 -0.15 -2.84 1.71
H12 -1.90 -2.63 1.62
H13 -3.00 -0.19 0.42
H14 -1.88 0.64 1.51
H15 -1.90 1.03 -0.22
H16 1.60 -0.86 0.72
H17 0.62 0.25 1.68
H18 2.22 1.54 -2.06
H19 2.45 -0.12 -1.56
H20 0.05 0.93 -2.84
H21 0.24 -0.60 -2.35

C#CC[C@@H]1CC[C@@H](C(F)F)C1=O:

Angles: C1–C2–C3 178°, C2–C3–C4 112°, C3–C4–C5 117°, C3–C4–C11 112°, C5–C4–C11 104°, C4–C5–C6 104°, C5–C6–C7 103°, C6–C7–C8 116°, C6–C7–C11 105°, C8–C7–C11 111°, C7–C8–F9 110°, C7–C8–F10 110°, F9–C8–F10 107°, C4–C11–C7 109°, C4–C11–O12 126°, C7–C11–O12 125°

atom x y z
C1 0.16 0.57 -3.41
C2 -0.17 -0.34 -2.70
C3 -0.56 -1.42 -1.80
C4 -0.57 -0.97 -0.34
C5 -1.44 0.23 0.01
C6 -0.81 0.80 1.29
C7 0.69 0.67 1.03
C8 1.57 0.57 2.24
F9 1.14 -0.44 3.05
F10 1.50 1.72 2.97
C11 0.82 -0.57 0.15
O12 1.85 -1.13 -0.12
H13 0.46 1.36 -4.05
H14 0.15 -2.25 -1.91
H15 -1.54 -1.80 -2.08
H16 -0.86 -1.82 0.28
H17 -2.49 -0.03 0.14
H18 -1.38 0.97 -0.80
H19 -1.11 1.82 1.49
H20 -1.08 0.19 2.14
H21 1.05 1.51 0.42
H22 2.62 0.38 1.99

O=C(O)COCO:

Angles: O1–C2–O3 123°, O1–C2–C4 126°, O3–C2–C4 110°, C2–C4–O5 115°, C4–O5–C6 115°, O5–C6–O7 113°

atom x y z
O1 -0.47 -0.74 1.43
C2 -1.09 -0.60 0.41
O3 -2.41 -0.80 0.32
C4 -0.53 -0.16 -0.93
O5 0.86 -0.18 -1.01
C6 1.53 0.77 -0.20
O7 2.13 0.20 0.90
H8 -2.72 -1.05 1.21
H9 -0.92 -0.83 -1.69
H10 -0.95 0.84 -1.13
H11 0.82 1.56 0.08
H12 2.33 1.19 -0.81
H13 1.43 -0.20 1.42

[N-]=[N+]=NC(=O)CO:

Angles: N1–N2–N3 175°, N2–N3–C4 112°, N3–C4–O5 125°, N3–C4–C6 112°, O5–C4–C6 123°, C4–C6–O7 111°

atom x y z
N1 3.40 0.14 -0.34
N2 2.36 0.20 0.09
N3 1.25 0.30 0.66
C4 0.19 -0.05 -0.19
O5 0.31 -0.42 -1.34
C6 -1.15 0.08 0.49
O7 -2.19 -0.28 -0.38
H8 -1.26 1.11 0.83
H9 -1.14 -0.57 1.38
H10 -1.78 -0.52 -1.21

CC(=O)O[C@@H]1CC[C@@H](P(C)C)C1=O:

Angles: C1–C2–O3 125°, C1–C2–O4 111°, O3–C2–O4 124°, C2–O4–C5 115°, O4–C5–C6 117°, O4–C5–C12 113°, C6–C5–C12 105°, C5–C6–C7 103°, C6–C7–C8 105°, C7–C8–P9 114°, C7–C8–C12 104°, P9–C8–C12 113°, C8–P9–C10 100°, C8–P9–C11 98°, C10–P9–C11 99°, C5–C12–C8 109°, C5–C12–O13 124°, C8–C12–O13 127°

atom x y z
C1 1.20 -4.21 -0.88
C2 0.72 -2.87 -0.41
O3 -0.37 -2.40 -0.63
O4 1.67 -2.24 0.30
C5 1.33 -0.92 0.74
C6 0.29 -0.82 1.84
C7 -0.23 0.62 1.68
C8 -0.30 0.85 0.16
P9 -0.13 2.62 -0.34
C10 -0.70 2.51 -2.08
C11 -1.67 3.26 0.43
C12 0.81 -0.02 -0.39
O13 1.26 -0.01 -1.51
H14 0.40 -4.71 -1.42
H15 2.06 -4.07 -1.54
H16 1.52 -4.80 -0.03
H17 2.28 -0.49 1.07
H18 -0.51 -1.53 1.66
H19 0.71 -1.01 2.83
H20 -1.19 0.76 2.17
H21 0.47 1.32 2.12
H22 -1.24 0.44 -0.24
H23 -0.79 3.52 -2.48
H24 0.04 1.97 -2.66
H25 -1.66 2.01 -2.15
H26 -1.57 3.29 1.52
H27 -1.84 4.28 0.09
H28 -2.54 2.66 0.17

O=C(CC(F)(F)F)OCC1CCC1:

Angles: O1–C2–C3 124°, O1–C2–O8 125°, C3–C2–O8 111°, C2–C3–C4 114°, C3–C4–F5 111°, C3–C4–F6 110°, C3–C4–F7 113°, F5–C4–F6 107°, F5–C4–F7 108°, F6–C4–F7 108°, C2–O8–C9 116°, O8–C9–C10 108°, C9–C10–C11 120°, C9–C10–C13 119°, C11–C10–C13 88°, C10–C11–C12 88°, C11–C12–C13 88°, C10–C13–C12 88°

atom x y z
O1 1.43 1.77 -2.12
C2 0.95 0.71 -1.83
C3 1.07 -0.53 -2.69
C4 1.58 -1.75 -1.96
F5 2.69 -1.46 -1.26
F6 1.90 -2.71 -2.83
F7 0.69 -2.26 -1.11
O8 0.24 0.47 -0.73
C9 0.10 1.58 0.17
C10 -0.66 1.10 1.38
C11 -2.01 0.37 1.20
C12 -1.62 -0.54 2.39
C13 -0.14 -0.14 2.15
H14 1.75 -0.31 -3.50
H15 0.09 -0.78 -3.10
H16 -0.43 2.38 -0.35
H17 1.09 1.94 0.43
H18 -0.77 1.94 2.07
H19 -2.92 0.97 1.29
H20 -2.02 -0.18 0.27
H21 -1.87 -1.59 2.32
H22 -1.99 -0.14 3.33
H23 0.49 0.02 3.01
H24 0.34 -0.84 1.46